Enthalpies of isomers, computed (gas phase, 298.15 K)

**C16H22N2OS (±4 kJ/mol)**

isomer: ΔH relative to the lowest isomer listed (kJ/mol)
CN(C)c1ccccc1C(=O)N[C@@H]1CC[C@@H]2CCS[C@@H]21: 0.0
c1cc(O[C@@H]2CCCC[C@@H]3[C@H]4SCCC[C@H]4[C@@H]32)ncn1: 102.1
C(=N\[C@@]12CCC[C@@H]1[C@@H]1CCCCO[C@@H]1N2)/c1ccsc1: 114.8
c1cc(O[C@@H]2CCC[C@@H]3CCC[C@@H]4CCS[C@]342)cnn1: 119.7

**C15H22F2N2 (±1.2 kJ/mol)**

Cc1cnn(CC[C@@]23C[C@H](C(F)F)CCC[C@@H]2C3)c1: 0.0
Cc1cnn(CC[C@@]23C[C@@H](C(F)F)CCC[C@@H]2C3)c1: 2.6
Cc1cnn(CC[C@@]23C[C@H](C(F)F)CCC[C@H]2C3)c1: 55.0
Cc1cnn(CC[C@@]23C[C@@H](C(F)F)CCC[C@H]2C3)c1: 63.9

**C8H10O3 (±0.9 kJ/mol)**

C=C/C=C(\C(=O)O)C(=O)CC: 0.0
C=C/C=C(/C(=O)O)C(=O)CC: 8.0

**C11H18O3 (±1 kJ/mol)**

C=C[C@@H](O/C=C/C(C)(C)C)C(=O)OC: 0.0
C=C[C@@H](O/C=C\C(C)(C)C)C(=O)OC: 8.9

**C11H12O2S (±1 kJ/mol)**

C=CCC(=O)/C=C/[C@@H](O)c1cccs1: 0.0
C=CCC(=O)/C=C\[C@@H](O)c1cccs1: 3.8

**C8H11NOS (±0.9 kJ/mol)**

CS[C@@H]1C[C@@H](C#N)CCC1=O: 0.0
CS[C@@H]1C[C@H](C#N)CCC1=O: 7.6

**C6H14BNO5 (±2 kJ/mol)**

COC(CB(O)O)(NC(C)=O)OC: 0.0
COC(CNC(C)=O)(OC)B(O)O: 29.3

**C5H12ClP (±1.4 kJ/mol)**

CC[C@@H](Cl)P(C)C: 0.0
CP(C)CCCCl: 7.6
CC(C)(C)[P@@H]CCl: 37.3